A distorted molecule: calculated positions (Å) and forces (meV/Å, ±9); atoms in the order of the SMILES, hydrogens last

# CP(C)C1=C[C@H](O)C1

Energy above the relaxed shape: 1179 meV

atom x y z Fx Fy Fz
C1 1.600 0.649 -1.657 1114 352 -362
P2 1.378 1.504 -0.068 -4637 -2697 766
C3 2.225 0.394 1.084 1249 269 -5
C4 -0.406 0.327 0.219 1285 2152 -111
C5 -0.855 -0.510 1.178 378 87 49
C6 -2.251 -0.593 0.604 256 -14 -175
O7 -2.770 -1.857 0.268 -64 -82 -21
C8 -1.723 0.318 -0.551 47 69 -60
H9 2.559 1.087 -1.930 259 -329 -799
H10 1.689 -0.438 -1.648 -79 104 305
H11 0.870 0.941 -2.410 -34 169 207
H12 1.937 0.563 2.121 -90 176 -147
H13 2.220 -0.677 0.879 -217 168 -234
H14 3.234 0.781 0.950 563 -450 534
H15 -0.408 -0.926 2.071 -24 -2 60
H16 -3.015 -0.109 1.210 37 24 16
H17 -2.078 -2.346 -0.183 -3 20 11
H18 -1.688 -0.198 -1.509 -29 -9 -32
H19 -2.218 1.282 -0.675 -8 -6 -2